## Bond lengths and angles (computed, isolated molecules, atoms numbered as in the SMILES, hydrogens last)

### N#COCCc1ccc[nH]1

bond: length (Å)
N1#C2: 1.161
C2-O3: 1.290
O3-C4: 1.466
C4-C5: 1.510
C5-C6: 1.491
C6:C7: 1.375
C7:C8: 1.422
C8:C9: 1.372
C9:N10: 1.370
N10:C6: 1.372

angle: value (degrees)
N1-C2-O3: 178.7
C2-O3-C4: 113.7
O3-C4-C5: 106.9
C4-C5-C6: 114.0
C5-C6-C7: 130.2
C5-C6-N10: 122.4
C7-C6-N10: 107.3
C6-C7-C8: 107.7
C7-C8-C9: 107.2
C8-C9-N10: 107.9
C9-N10-C6: 109.9

### COC(=O)[C@H](N)C(=O)OCCN

bond: length (Å)
C1-O2: 1.434
O2-C3: 1.344
C3=O4: 1.199
C3-C5: 1.519
C5-N6: 1.446
C5-C7: 1.527
C7=O8: 1.202
C7-O9: 1.339
O9-C10: 1.442
C10-C11: 1.518
C11-N12: 1.456

angle: value (degrees)
C1-O2-C3: 114.6
O2-C3-O4: 124.3
O2-C3-C5: 109.7
O4-C3-C5: 125.9
C3-C5-N6: 109.0
C3-C5-C7: 109.1
N6-C5-C7: 114.1
C5-C7-O8: 124.5
C5-C7-O9: 110.4
O8-C7-O9: 125.2
C7-O9-C10: 115.9
O9-C10-C11: 110.1
C10-C11-N12: 115.1

### C[C@H]1CCCC[C@H](Cl)N1

bond: length (Å)
C1-C2: 1.518
C2-C3: 1.526
C3-C4: 1.526
C4-C5: 1.529
C5-C6: 1.530
C6-C7: 1.519
C7-Cl8: 1.880
C7-N9: 1.400
N9-C2: 1.465

angle: value (degrees)
C1-C2-C3: 110.9
C1-C2-N9: 108.7
C3-C2-N9: 109.4
C2-C3-C4: 115.3
C3-C4-C5: 116.0
C4-C5-C6: 112.5
C5-C6-C7: 113.7
C6-C7-Cl8: 106.3
C6-C7-N9: 114.4
Cl8-C7-N9: 112.7
C7-N9-C2: 118.7

### C[C@H]1CCCC[C@@H](Cl)N1

bond: length (Å)
C1-C2: 1.526
C2-C3: 1.530
C3-C4: 1.524
C4-C5: 1.527
C5-C6: 1.528
C6-C7: 1.521
C7-Cl8: 1.893
C7-N9: 1.397
N9-C2: 1.466

angle: value (degrees)
C1-C2-C3: 113.4
C1-C2-N9: 115.7
C3-C2-N9: 110.1
C2-C3-C4: 116.5
C3-C4-C5: 115.0
C4-C5-C6: 113.0
C5-C6-C7: 114.5
C6-C7-Cl8: 105.9
C6-C7-N9: 116.6
Cl8-C7-N9: 113.9
C7-N9-C2: 124.3

### C=C(C)[C@H](CC(N)=O)OC(C)=O

bond: length (Å)
C1=C2: 1.334
C2-C3: 1.501
C2-C4: 1.505
C4-C5: 1.529
C5-C6: 1.517
C6-N7: 1.357
C6=O8: 1.217
C4-O9: 1.451
O9-C10: 1.340
C10-C11: 1.498
C10=O12: 1.210

angle: value (degrees)
C1-C2-C3: 122.5
C1-C2-C4: 121.8
C3-C2-C4: 115.5
C2-C4-C5: 116.0
C2-C4-O9: 107.2
C5-C4-O9: 109.4
C4-C5-C6: 111.9
C5-C6-N7: 113.4
C5-C6-O8: 123.2
N7-C6-O8: 123.4
C4-O9-C10: 115.0
O9-C10-C11: 111.2
O9-C10-O12: 123.6
C11-C10-O12: 125.1

### CS(=O)(=O)[C@H]1CN1C#N

bond: length (Å)
C1-S2: 1.760
S2=O3: 1.430
S2=O4: 1.430
S2-C5: 1.777
C5-C6: 1.477
C6-N7: 1.478
N7-C8: 1.354
C8#N9: 1.160
N7-C5: 1.471

angle: value (degrees)
C1-S2-O3: 108.6
C1-S2-O4: 109.4
C1-S2-C5: 102.8
O3-S2-O4: 121.0
O3-S2-C5: 107.5
O4-S2-C5: 106.0
S2-C5-C6: 118.3
S2-C5-N7: 113.9
C6-C5-N7: 60.2
C5-C6-N7: 59.7
C6-N7-C8: 116.7
C6-N7-C5: 60.1
C8-N7-C5: 115.0
N7-C8-N9: 176.8